Distorted molecules: calculated positions (nm) and forces (kJ/mol/nm, ±9); atoms in the order of the SMILES, hydrogens last

## CC#CC(O)(O)Cc1ccc(C(F)(F)F)cc1

Energy above the relaxed shape: 236.1 kJ/mol

atom,x (nm),y (nm),z (nm),Fx (kJ/mol/nm),Fy (kJ/mol/nm),Fz (kJ/mol/nm)
C1,0.5558,-0.0728,-0.1390,-3150,-1711,-203
C2,0.4138,-0.0330,-0.1121,-6061,1343,811
C3,0.2870,-0.0033,-0.0994,9019,-2497,-1044
C4,0.1531,0.0279,-0.0646,-387,2772,1088
O5,0.1547,0.1536,0.0061,970,1733,-831
O6,0.0857,0.0478,-0.1794,1369,-688,-2728
C7,0.0921,-0.0713,0.0276,-1141,1832,1966
C8,-0.0548,-0.0442,0.0547,2476,-12,99
C9,-0.0973,0.0452,0.1440,123,4332,3410
C10,-0.2365,0.0836,0.1637,6518,-1349,-76
C11,-0.3182,0.0165,0.0895,-6969,-91,-1145
C12,-0.4753,0.0543,0.1110,2963,-2579,-1910
F13,-0.5511,-0.0529,0.0804,-139,-103,670
F14,-0.5105,0.1447,0.0241,-466,1563,-532
F15,-0.4985,0.0941,0.2321,-518,384,988
C16,-0.2837,-0.0706,-0.0099,-78,-2592,-1098
C17,-0.1484,-0.1050,-0.0186,-2854,-818,-2328
H18,0.6230,-0.0025,-0.1096,1758,1948,725
H19,0.5598,-0.0927,-0.2430,379,119,-1085
H20,0.5783,-0.1685,-0.0936,-42,-70,433
H21,0.1981,0.2247,-0.0544,-1094,-2075,1412
H22,-0.0046,0.0622,-0.1694,-2282,352,774
H23,0.1487,-0.0710,0.1203,86,-241,-61
H24,0.0978,-0.1586,-0.0234,380,-2932,-1068
H25,-0.0179,0.1074,0.2008,-1365,-1184,-819
H26,-0.2571,0.1509,0.2360,-916,1932,1955
H27,-0.3600,-0.1318,-0.0706,1165,1339,1026
H28,-0.1207,-0.1709,-0.0970,258,-707,-432

Bond to hydrogen, length, relaxed length, force on H away from its neighbour:
C1–H18 0.1016 0.1087 2720
C1–H19 0.1060 0.1089 1057
C1–H20 0.1083 0.1089 235
O5–H21 0.1030 0.0961 -2724
O6–H22 0.0920 0.0964 2379
C7–H23 0.1086 0.1089 -8
C7–H24 0.1013 0.1088 3087
C9–H25 0.1158 0.1079 -1974
C10–H26 0.1009 0.1080 2876
C16–H27 0.1151 0.1081 -2025
C17–H28 0.1061 0.1083 826

## Cc1ccc([C@H](Cl)CC[SiH3])cc1

Energy above the relaxed shape: 44.1 kJ/mol

atom,x (nm),y (nm),z (nm),Fx (kJ/mol/nm),Fy (kJ/mol/nm),Fz (kJ/mol/nm)
C1,-0.3781,0.0601,0.1827,-317,-1462,-1285
C2,-0.2469,0.0037,0.1376,519,-1752,-1973
C3,-0.2381,-0.0908,0.0270,-159,2207,1390
C4,-0.1132,-0.1318,-0.0205,-2282,-738,159
C5,0.0008,-0.0986,0.0466,1964,4,-118
C6,0.1329,-0.1533,-0.0069,60,1852,552
Cl7,0.2185,-0.2433,0.1204,114,-242,70
C8,0.2263,-0.0418,-0.0593,-1021,1176,1171
C9,0.1645,0.0420,-0.1710,-178,-2026,-1303
Si10,0.2707,0.1754,-0.2370,158,985,0
C11,-0.0026,-0.0111,0.1551,-358,-121,-488
C12,-0.1259,0.0389,0.1947,30,794,1509
H13,-0.4020,0.1482,0.1262,-135,510,-93
H14,-0.3762,0.0795,0.2857,-22,497,1365
H15,-0.4588,-0.0139,0.1642,429,445,87
H16,-0.3320,-0.1134,-0.0219,164,-368,-158
H17,-0.1181,-0.2039,-0.1012,531,99,-125
H18,0.1132,-0.2177,-0.0878,-228,-1061,-741
H19,0.3199,-0.0823,-0.0887,793,-486,-266
H20,0.2452,0.0286,0.0242,113,-487,-152
H21,0.0715,0.0851,-0.1416,-764,242,372
H22,0.1396,-0.0291,-0.2564,167,819,705
H23,0.2969,0.2746,-0.1293,26,-106,-92
H24,0.2091,0.2496,-0.3500,-58,-181,118
H25,0.3972,0.1217,-0.2830,490,-199,-151
H26,0.0880,0.0201,0.2058,-91,-159,-24
H27,-0.1286,0.1057,0.2825,55,-238,-530

Bond to hydrogen, length, relaxed length, force on H away from its neighbour:
C1–H13 0.1074 0.1090 498
C1–H14 0.1048 0.1089 1433
C1–H15 0.1110 0.1090 -623
C3–H16 0.1083 0.1083 6
C4–H17 0.1083 0.1083 3
C6–H18 0.1053 0.1088 1261
C8–H19 0.1061 0.1092 958
C8–H20 0.1108 0.1092 -405
C9–H21 0.1066 0.1092 867
C9–H22 0.1139 0.1094 -1077
Si10–H23 0.1487 0.1477 -133
Si10–H24 0.1486 0.1477 -156
Si10–H25 0.1449 0.1478 549
C11–H26 0.1084 0.1083 -133
C12–H27 0.1104 0.1083 -567

## NC[C@H](Br)CCc1cccs1

Energy above the relaxed shape: 210.9 kJ/mol

atom,x (nm),y (nm),z (nm),Fx (kJ/mol/nm),Fy (kJ/mol/nm),Fz (kJ/mol/nm)
N1,0.2050,0.0157,0.2803,-2932,-3019,3451
C2,0.1259,0.1081,0.2141,-102,-1685,-793
C3,0.0973,0.0654,0.0774,-2936,-2625,-4044
Br4,0.2635,0.0346,-0.0249,37,302,119
C5,0.0035,0.1637,-0.0043,4570,-383,-1898
C6,-0.0337,0.1089,-0.1477,-2586,1936,1136
C7,-0.1077,-0.0201,-0.1531,-163,-175,1876
C8,-0.0503,-0.1439,-0.1718,-757,729,-1957
C9,-0.1512,-0.2438,-0.1541,-773,294,361
C10,-0.2774,-0.2051,-0.1076,3558,1133,-661
S11,-0.2701,-0.0369,-0.0838,559,1047,-488
H12,0.1491,-0.0736,0.3085,2138,2138,-869
H13,0.3001,0.0109,0.2643,1604,-445,-528
H14,0.0346,0.1243,0.2653,-926,374,561
H15,0.1786,0.1940,0.2000,1262,2800,217
H16,0.0480,-0.0478,0.0600,1061,2834,1068
H17,0.0588,0.2656,-0.0135,-815,-1593,-67
H18,-0.0753,0.1802,0.0573,-2759,361,1411
H19,-0.0966,0.1881,-0.1941,-30,-312,412
H20,0.0426,0.1061,-0.2176,2084,-308,-698
H21,0.0436,-0.1490,-0.2378,-1300,-403,1549
H22,-0.1293,-0.3408,-0.1808,210,-2044,-336
H23,-0.3630,-0.2576,-0.0803,-1003,-954,177

Bond to hydrogen, length, relaxed length, force on H away from its neighbour:
N1–H12 0.1091 0.1011 -3071
N1–H13 0.0966 0.1013 1689
C2–H14 0.1059 0.1094 1127
C2–H15 0.1018 0.1091 2987
C3–H16 0.1247 0.1089 -3141
C5–H17 0.1163 0.1092 -1778
C5–H18 0.1014 0.1095 3061
C6–H19 0.1113 0.1091 -377
C6–H20 0.1035 0.1090 2016
C8–H21 0.1149 0.1080 -1934
C9–H22 0.1030 0.1079 2057
C10–H23 0.1041 0.1077 1353

## N#CCc1ccc(CF)s1

Energy above the relaxed shape: 403.0 kJ/mol

atom,x (nm),y (nm),z (nm),Fx (kJ/mol/nm),Fy (kJ/mol/nm),Fz (kJ/mol/nm)
N1,0.0824,-0.0037,0.4039,-3278,1940,8532
C2,0.1192,-0.0316,0.3052,3690,-1285,-9060
C3,0.1748,-0.0390,0.1668,-1980,-5950,1902
C4,0.0720,-0.0171,0.0650,7791,6339,-3260
C5,0.1013,0.0795,-0.0619,5121,-2732,9747
C6,-0.0069,0.0928,-0.1245,-1810,2806,-6900
C7,-0.0943,-0.0012,-0.1017,-6909,-3305,137
C8,-0.2341,-0.0258,-0.1753,1543,4702,380
F9,-0.2307,-0.1317,-0.2502,42,-3123,-1534
S10,-0.0585,-0.0902,0.0435,-6134,-2496,-1870
H11,0.2706,-0.0037,0.1670,1951,1868,-619
H12,0.2001,-0.1582,0.1572,-373,2265,279
H13,0.1812,0.1454,-0.0440,968,615,-445
H14,0.0061,0.1533,-0.2176,-1220,-294,700
H15,-0.2529,0.0627,-0.2498,572,-1034,1503
H16,-0.3208,-0.0255,-0.1106,25,-317,508

Bond to hydrogen, length, relaxed length, force on H away from its neighbour:
C3–H11 0.1021 0.1090 2475
C3–H12 0.1222 0.1090 -2308
C5–H13 0.1051 0.1079 1046
C6–H14 0.1118 0.1080 -884
C8–H15 0.1172 0.1088 -1828
C8–H16 0.1082 0.1088 283